**Conformers, computed (gas phase, atoms numbered as in the SMILES, hydrogens last, from a machine-learned potential, ±0.4 kJ/mol)**

[SiH3]CCc1ccccc1

| conformer | shape | relative energy (kJ/mol) |
| --- | --- | --- |
| 1 | Si1-C2-C3-C4 180°; C2-C3-C4-C5 -89° | 0.0 |
| 2 | Si1-C2-C3-C4 59°; C2-C3-C4-C5 -103° | 0.5 |

[SiH3]CCc1cccs1

| conformer | shape | relative energy (kJ/mol) |
| --- | --- | --- |
| 1 | Si1-C2-C3-C4 55°; C2-C3-C4-C5 -109° | 0.0 |
| 2 | Si1-C2-C3-C4 179°; C2-C3-C4-C5 -113° | 1.5 |